Proton affinities, calculated (isolated molecules, 298.15 K, ±0.02 eV)

**C=CC1CCC(=O)C(Cc2ccccc2)C1**

ion formed: atom | proton affinity (eV)
C=CC1CCC(=[OH+])C(Cc2ccccc2)C1: O | 9.068

**C=CC1CCC(=O)C(Cl)C1**

C=CC1CCC(=[OH+])C(Cl)C1: O | 8.634